Vibrations (computed, isolated molecules, harmonic)

C#C[C@@H]1C[C@@H](S(C)(=O)=O)C(=O)O1, C7H8O4S

Vibrational wavenumbers, cm⁻¹: 51, 69, 106, 127, 164, 180, 209, 242, 278, 287, 353, 440, 482, 487, 516, 552, 614, 651, 662, 690, 700, 775, 800, 860, 942, 973, 986, 1010, 1042, 1065, 1084, 1177, 1188, 1224, 1243, 1271, 1326, 1360, 1363, 1376, 1396, 1456, 1463, 1499, 1838, 2188, 3065, 3087, 3098, 3128, 3148, 3170, 3186, 3462
Zero-point energy: 91.6 kcal/mol
Entropy at 298.15 K (vibrations below 60 cm^-1 counted as 60): 447.9 J/(mol K)
Rotational constants (GHz): 1.635, 0.600, 0.502

C#C[C@@H]1C[C@H](S(C)(=O)=O)C(=O)O1, C7H8O4S

Vibrational wavenumbers, cm⁻¹: 46, 60, 99, 132, 171, 190, 206, 249, 266, 286, 349, 444, 467, 489, 514, 545, 595, 629, 658, 694, 713, 775, 808, 859, 942, 978, 992, 1006, 1064, 1071, 1089, 1174, 1194, 1213, 1229, 1295, 1336, 1354, 1356, 1383, 1401, 1455, 1468, 1498, 1845, 2190, 3057, 3064, 3081, 3088, 3165, 3167, 3190, 3462
Zero-point energy: 91.6 kcal/mol
Entropy at 298.15 K (vibrations below 60 cm^-1 counted as 60): 449.5 J/(mol K)
Rotational constants (GHz): 1.612, 0.570, 0.483

C1CC[C@@H]2[C@@H]3OCNC[C@@H]3CCC[C@@H]2NC1, C13H24N2O

Vibrational wavenumbers, cm⁻¹: 68, 87, 122, 144, 183, 197, 249, 260, 274, 298, 311, 336, 350, 374, 385, 409, 467, 486, 521, 531, 573, 597, 686, 693, 719, 761, 784, 818, 834, 864, 883, 902, 910, 938, 945, 956, 977, 990, 1010, 1018, 1041, 1061, 1067, 1077, 1090, 1106, 1115, 1124, 1136, 1159, 1185, 1189, 1206, 1214, 1224, 1244, 1252, 1274, 1278, 1294, 1299, 1316, 1331, 1340, 1355, 1359, 1362, 1374, 1376, 1379, 1387, 1390, 1396, 1402, 1406, 1409, 1421, 1428, 1436, 1480, 1485, 1489, 1493, 1495, 1496, 1500, 1501, 1504, 1507, 1509, 2916, 2925, 2934, 3000, 3000, 3012, 3013, 3017, 3022, 3024, 3024, 3026, 3032, 3059, 3065, 3069, 3071, 3074, 3075, 3079, 3086, 3131, 3536, 3552
Zero-point energy: 232.5 kcal/mol
Entropy at 298.15 K (vibrations below 60 cm^-1 counted as 60): 476.7 J/(mol K)
Rotational constants (GHz): 0.964, 0.379, 0.335

C1CC[C@@H]2[C@@H]3OCNC[C@H]3CCC[C@H]2NC1, C13H24N2O

Vibrational wavenumbers, cm⁻¹: 71, 79, 128, 143, 158, 209, 232, 262, 289, 307, 311, 331, 361, 384, 398, 426, 430, 464, 492, 524, 553, 600, 651, 717, 736, 776, 799, 825, 832, 840, 878, 887, 917, 928, 934, 969, 980, 1000, 1010, 1018, 1040, 1066, 1074, 1084, 1103, 1126, 1131, 1138, 1142, 1147, 1179, 1191, 1201, 1216, 1232, 1249, 1257, 1258, 1275, 1301, 1308, 1322, 1328, 1330, 1336, 1356, 1361, 1370, 1380, 1386, 1389, 1393, 1402, 1404, 1407, 1409, 1415, 1422, 1426, 1477, 1490, 1491, 1495, 1496, 1499, 1503, 1505, 1507, 1510, 1519, 2922, 2954, 2958, 3002, 3005, 3009, 3012, 3015, 3018, 3024, 3025, 3034, 3043, 3045, 3053, 3055, 3071, 3084, 3084, 3092, 3107, 3131, 3518, 3536
Zero-point energy: 232.6 kcal/mol
Entropy at 298.15 K (vibrations below 60 cm^-1 counted as 60): 477.6 J/(mol K)
Rotational constants (GHz): 0.747, 0.487, 0.342

C1CC[C@@H]2[C@H]3OCNC[C@@H]3CCC[C@@H]2NC1, C13H24N2O

Vibrational wavenumbers, cm⁻¹: 62, 75, 118, 148, 164, 200, 236, 265, 292, 303, 314, 335, 356, 389, 403, 425, 437, 474, 487, 512, 527, 578, 613, 654, 742, 798, 820, 826, 838, 856, 876, 901, 913, 927, 954, 956, 981, 1000, 1010, 1025, 1037, 1055, 1078, 1098, 1105, 1116, 1122, 1138, 1144, 1152, 1166, 1185, 1196, 1216, 1226, 1248, 1258, 1267, 1271, 1293, 1299, 1314, 1322, 1338, 1351, 1356, 1359, 1369, 1379, 1383, 1390, 1398, 1399, 1404, 1407, 1412, 1413, 1418, 1423, 1474, 1481, 1483, 1486, 1492, 1495, 1498, 1499, 1500, 1510, 1514, 2911, 2936, 2975, 3001, 3002, 3011, 3016, 3016, 3021, 3024, 3026, 3030, 3037, 3048, 3063, 3064, 3069, 3070, 3079, 3086, 3086, 3128, 3516, 3546
Zero-point energy: 232.3 kcal/mol
Entropy at 298.15 K (vibrations below 60 cm^-1 counted as 60): 480.9 J/(mol K)
Rotational constants (GHz): 0.832, 0.402, 0.296

O=[N+]([O-])c1ccc(-c2ccc(Br)[nH]2)cc1, C10H7BrN2O2

Vibrational wavenumbers, cm⁻¹: 34, 52, 64, 71, 135, 181, 216, 246, 281, 334, 374, 417, 447, 472, 506, 519, 536, 615, 638, 671, 701, 726, 766, 787, 844, 858, 865, 873, 931, 958, 983, 995, 1031, 1058, 1076, 1125, 1135, 1184, 1204, 1262, 1313, 1328, 1343, 1383, 1399, 1450, 1468, 1476, 1535, 1580, 1611, 1650, 1651, 3187, 3201, 3234, 3235, 3252, 3275, 3672
Zero-point energy: 97.8 kcal/mol
Entropy at 298.15 K (vibrations below 60 cm^-1 counted as 60): 479.0 J/(mol K)
Rotational constants (GHz): 1.779, 0.145, 0.134